**Reaction enthalpies from bond strengths (computed, gas phase, 298.15 K, bond dissociation enthalpies in kJ/mol, ±2 kJ/mol)**

O=CCn1cnnn1 + hydrogen peroxide (OO) -> water (O) + O=C(O)Cn1cnnn1: ΔH -368 kJ/mol
  broken: H-C in O=CCn1cnnn1 379, O-O in hydrogen peroxide (OO) 210
  formed: H-O in water (O) 496, C-O in O=C(O)Cn1cnnn1 461

O=[N+]([O-])c1cnc([N+](=O)[O-])nc1 + ammonia (N) -> N[N+](=O)[O-] + O=[N+]([O-])c1cncnc1: ΔH 31 kJ/mol
  broken: N-C in O=[N+]([O-])c1cnc([N+](=O)[O-])nc1 258, N-H in ammonia (N) 449
  formed: N-N in N[N+](=O)[O-] 215, C-H in O=[N+]([O-])c1cncnc1 461

N#Cc1ccc(CC(F)CN)cc1 + chloromethane (CCl) -> methane (C) + N#Cc1ccc(CC(F)CN)cc1Cl: ΔH -10 kJ/mol
  broken: H-C in N#Cc1ccc(CC(F)CN)cc1 478, C-Cl in chloromethane (CCl) 350
  formed: H-C in methane (C) 438, C-Cl in N#Cc1ccc(CC(F)CN)cc1Cl 400

COc1c[nH]c2cc(SC)ccc12 + ammonia (N) -> methylamine (CN) + COc1c[nH]c2cc(S)ccc12: ΔH 41 kJ/mol
  broken: C-S in COc1c[nH]c2cc(SC)ccc12 269, N-H in ammonia (N) 449
  formed: C-N in methylamine (CN) 352, S-H in COc1c[nH]c2cc(S)ccc12 325